Calculated positions (Å), a relaxed molecule. Atoms in the order of the SMILES, hydrogens last

N1: at (-0.73, -0.72, 3.78)
C2: at (-0.54, -0.55, 2.41)
C3: at (-0.38, -1.65, 1.57)
C4: at (-0.26, -1.48, 0.20)
C5: at (-0.28, -0.21, -0.37)
C6: at (-0.08, -0.05, -1.84)
C7: at (-0.38, 1.32, -2.49)
O8: at (-1.32, 2.06, -2.55)
N9: at (0.88, 1.37, -3.04)
C10: at (1.36, 0.17, -2.42)
Br11: at (2.77, 0.46, -1.10)
C12: at (-0.45, 0.89, 0.47)
C13: at (-0.58, 0.73, 1.84)
H14: at (-0.32, -1.56, 4.15)
H15: at (-0.49, 0.09, 4.34)
H16: at (-0.37, -2.65, 1.99)
H17: at (-0.14, -2.35, -0.43)
H18: at (-0.57, -0.85, -2.39)
H19: at (1.36, 2.08, -3.56)
H20: at (1.76, -0.59, -3.08)
H21: at (-0.50, 1.89, 0.05)
H22: at (-0.73, 1.59, 2.47)

Bonds of each atom but hydrogen, with their lengths:
N1: C2 1.39, H14 1.01, H15 1.01
C2: N1 1.39, C3 1.39, C13 1.40
C3: C2 1.39, C4 1.39, H16 1.08
C4: C3 1.39, C5 1.39, H17 1.08
C5: C4 1.39, C6 1.49, C12 1.39
C6: C5 1.49, C7 1.55, C10 1.57, H18 1.09
C7: C6 1.55, O8 1.20, N9 1.38
O8: C7 1.20
N9: C7 1.38, C10 1.43, H19 1.00
C10: C6 1.57, N9 1.43, Br11 1.95, H20 1.08
Br11: C10 1.95
C12: C5 1.39, C13 1.39, H21 1.09
C13: C2 1.40, C12 1.39, H22 1.08

Double bond: C7=O8
Aromatic bonds: C2:C3, C2:C13, C3:C4, C4:C5, C5:C12, C12:C13

SMILES: Nc1ccc([C@H]2C(=O)N[C@H]2Br)cc1